Enthalpies of isomers, calculated (isolated molecules, 298.15 K)

C7H9NO3 (±0.5 kcal/mol)

| isomer | enthalpy above the lowest of these (kcal/mol) |
| --- | --- |
| C#CCOC(=N)CC(=O)OC | 13.5 |
| C#CCCC(=N)OCC(=O)O | 1.7 |
| C#CCNC(=O)OCC(C)=O | 0.0 |
| C#CCOC(=N)CCC(=O)O | 2.0 |

C3H5NO3 (±0.3 kcal/mol)

| isomer | enthalpy above the lowest of these (kcal/mol) |
| --- | --- |
| CC(=O)NC(=O)O | 0.0 |
| C=CN(O)C(=O)O | 64.8 |
| O=C(O)N[C@H]1CO1 | 40.7 |

C9H10O2S (±0.5 kcal/mol)

| isomer | enthalpy above the lowest of these (kcal/mol) |
| --- | --- |
| C#CC/C(=C\C=C)C(=O)[S@](C)=O | 97.4 |
| CC(C)C(=O)C(=O)c1cccs1 | 18.5 |
| O=C(CS)c1cccc(CO)c1 | 17.0 |
| CSCC(=O)c1cccc(O)c1 | 12.4 |
| CS[C@H](C(=O)O)c1ccccc1 | 0.0 |
| CSc1cccc(C(=O)CO)c1 | 14.5 |
| C=C/C=C(\C#CC)C(=O)[S@](C)=O | 91.1 |
| COCC(=O)c1cccc(S)c1 | 27.7 |
| O=C(CCO)c1cccc(S)c1 | 12.9 |
| C[S@](=O)[C@@H](C=O)c1ccccc1 | 35.7 |
| COc1cccc(C(=O)CS)c1 | 22.4 |
| C=C/C=C(/C(=O)C#CC)[S@](C)=O | 93.3 |

C13H14O (±0.2 kcal/mol)

| isomer | enthalpy above the lowest of these (kcal/mol) |
| --- | --- |
| C#CC[C@H]1CC[C@@H]1Oc1ccccc1 | 0.0 |
| C#CC[C@H]1CC[C@H]1Oc1ccccc1 | 0.8 |

C10H12N2O3 (±0.2 kcal/mol)

| isomer | enthalpy above the lowest of these (kcal/mol) |
| --- | --- |
| CC(=O)Nc1c(/C=N/O)cccc1CO | 0.0 |
| CC(=O)Nc1c(/C=N\O)cccc1CO | 4.7 |

C9H20SSi (±0.2 kcal/mol)

| isomer | enthalpy above the lowest of these (kcal/mol) |
| --- | --- |
| C[Si](C)(C)[C@H]1CCCC[C@@H]1S | 0.0 |
| C[Si](C)(C)[C@H]1CCCC[C@H]1S | 0.2 |

C13H14O (±0.6 kcal/mol)

| isomer | enthalpy above the lowest of these (kcal/mol) |
| --- | --- |
| CC(=O)CC#CCCc1ccccc1 | 12.9 |
| CC#CCc1cccc(CC(C)=O)c1 | 11.7 |
| C=CCC(=O)/C=C/c1ccc(C)cc1 | 0.0 |

C8H12BrF2PS (±0.2 kcal/mol)

| isomer | enthalpy above the lowest of these (kcal/mol) |
| --- | --- |
| CP(C)[C@H]1[C@H]2[C@@H](C(F)F)CS[C@]21Br | 0.0 |
| CP(C)[C@H]1[C@H]2[C@H](C(F)F)CS[C@]21Br | 0.0 |